Calculated bond lengths and angles (gas phase, atoms numbered as in the SMILES, hydrogens last)

C/N=C(\CN(C)C)OC:

bond,length (Å)
C1-N2,1.451
N2=C3,1.264
C3-C4,1.509
C4-N5,1.454
N5-C6,1.453
N5-C7,1.451
C3-O8,1.353
O8-C9,1.425

angle,value (degrees)
C1-N2-C3,119.2
N2-C3-C4,128.5
N2-C3-O8,120.8
C4-C3-O8,110.7
C3-C4-N5,111.5
C4-N5-C6,110.8
C4-N5-C7,109.8
C6-N5-C7,110.3
C3-O8-C9,115.2

O=C[C@@H]1CC[C@@H](CF)C1:

bond,length (Å)
O1=C2,1.208
C2-C3,1.505
C3-C4,1.538
C4-C5,1.530
C5-C6,1.548
C6-C7,1.508
C7-F8,1.395
C6-C9,1.545
C9-C3,1.524

angle,value (degrees)
O1-C2-C3,124.9
C2-C3-C4,108.7
C2-C3-C9,112.7
C4-C3-C9,103.3
C3-C4-C5,103.1
C4-C5-C6,105.4
C5-C6-C7,112.4
C5-C6-C9,106.0
C7-C6-C9,112.0
C6-C7-F8,109.8
C6-C9-C3,105.5

O=C[C@@H]1CC[C@H](CF)C1:

bond,length (Å)
O1=C2,1.207
C2-C3,1.509
C3-C4,1.542
C4-C5,1.525
C5-C6,1.531
C6-C7,1.506
C7-F8,1.391
C6-C9,1.547
C9-C3,1.535

angle,value (degrees)
O1-C2-C3,125.4
C2-C3-C4,107.8
C2-C3-C9,112.9
C4-C3-C9,105.1
C3-C4-C5,102.6
C4-C5-C6,103.2
C5-C6-C7,113.7
C5-C6-C9,105.1
C7-C6-C9,111.4
C6-C7-F8,110.1
C6-C9-C3,106.2

CC(=O)NCC[C@@H](CP(C)C)c1nccnn1:

bond,length (Å)
C1-C2,1.508
C2=O3,1.220
C2-N4,1.360
N4-C5,1.449
C5-C6,1.525
C6-C7,1.535
C7-C8,1.532
C8-P9,1.849
P9-C10,1.840
P9-C11,1.838
C7-C12,1.504
C12:N13,1.342
N13:C14,1.322
C14:C15,1.392
C15:N16,1.327
N16:N17,1.330
N17:C12,1.334

angle,value (degrees)
C1-C2-O3,121.8
C1-C2-N4,115.3
O3-C2-N4,122.9
C2-N4-C5,122.7
N4-C5-C6,112.8
C5-C6-C7,114.7
C6-C7-C8,109.7
C6-C7-C12,110.8
C8-C7-C12,111.5
C7-C8-P9,115.4
C8-P9-C10,101.3
C8-P9-C11,97.2
C10-P9-C11,98.2
C7-C12-N13,118.0

C=CCO[C@@H]1CCCN1:

bond,length (Å)
C1=C2,1.332
C2-C3,1.500
C3-O4,1.413
O4-C5,1.433
C5-C6,1.521
C6-C7,1.544
C7-C8,1.538
C8-N9,1.463
N9-C5,1.437

angle,value (degrees)
C1-C2-C3,123.8
C2-C3-O4,114.1
C3-O4-C5,114.3
O4-C5-C6,106.4
O4-C5-N9,115.3
C6-C5-N9,102.4
C5-C6-C7,104.2
C6-C7-C8,104.8
C7-C8-N9,103.0
C8-N9-C5,106.2

Cc1ccc(/C=C/N=[N+]=[N-])cc1:

bond,length (Å)
C1-C2,1.502
C2:C3,1.397
C3:C4,1.385
C4:C5,1.401
C5-C6,1.462
C6=C7,1.338
C7-N8,1.411
N8=N9,1.236
N9=N10,1.134
C5:C11,1.396
C11:C12,1.390
C12:C2,1.392

angle,value (degrees)
C1-C2-C3,120.8
C1-C2-C12,121.3
C3-C2-C12,117.9
C2-C3-C4,121.3
C3-C4-C5,120.9
C4-C5-C6,123.4
C4-C5-C11,117.7
C6-C5-C11,118.9
C5-C6-C7,125.7
C6-C7-N8,119.8
C7-N8-N9,115.4
N8-N9-N10,173.2
C5-C11-C12,121.2
C11-C12-C2,121.0